## Calculated reaction energies (gas phase, 298.15 K, machine-learned potential, ±0.5 kcal/mol)

reaction	heat of reaction (kcal/mol)	Gibbs energy of reaction (kcal/mol)
NCCPS(=O)(=O)CCl + hydrogen chloride, Cl → CS(=O)(=O)PCCN + chlorine, ClCl	21.3	20.7
CS(=O)C(Cl)PBr + hydrogen chloride, Cl → CS(=O)CPBr + chlorine, ClCl	25.1	24.5
CCPS(C)=O + carbon dioxide, O=C=O → CS(=O)PCCC(=O)O	6.0	17.2
CN=C(C)PCSC + water, O → CSCPC(C)=O + methylamine, CN	0.7	-0.3
ethanol, CCO + CPCSC → CSCPCCO + methane, C	-2.8	0.2
CSCPSCCl + hydrogen chloride, Cl → CSCPSC + chlorine, ClCl	27.9	27.2